Computed electron affinities of radicals (isolated molecules, 298.15 K, ±0.03 eV)

radical: anion; electron affinity (eV)
[CH2]S(=O)(=O)c1cccnc1C(C)(C)C: [CH2-]S(=O)(=O)c1cccnc1C(C)(C)C; 2.594